## Bonds broken and formed (calculated, isolated molecules, 298.15 K, bond dissociation enthalpies in kcal/mol, machine-learned potential, ±0.5 kcal/mol)

COC(C)=NC[SiH3] + CCl (chloromethane) → C (methane) + COC(C)=NC([SiH3])Cl; broken H-C in COC(C)=NC[SiH3] 87.1, C-Cl in CCl (chloromethane) 83.6; formed H-C in C (methane) 104.7, C-Cl in COC(C)=NC([SiH3])Cl 70.8; ΔH 170.7 - 175.5 = -4.8 kcal/mol

COC(CN)=NCF + OO (hydrogen peroxide) → OCF + COC(CN)=NO; broken C-N in COC(CN)=NCF 84.0, O-O in OO (hydrogen peroxide) 50.1; formed C-O in OCF 103.1, N-O in COC(CN)=NO 61.7; ΔH 134.1 - 164.8 = -30.7 kcal/mol

COCN=C(C)OC + O (water) → COO (methyl hydroperoxide) + CN=C(C)OC; broken O-C in COCN=C(C)OC 77.1, O-H in O (water) 118.6; formed O-O in COO (methyl hydroperoxide) 44.1, C-H in CN=C(C)OC 89.1; ΔH 195.7 - 133.2 = 62.5 kcal/mol

C[Si](C)(C)C(O)CF + N (ammonia) → C[Si](C)(C)C(O)CN + F (hydrogen fluoride); broken C-F in C[Si](C)(C)C(O)CF 111.6, N-H in N (ammonia) 107.2; formed C-N in C[Si](C)(C)C(O)CN 85.5, F-H in F (hydrogen fluoride) 136.3; ΔH 218.8 - 221.8 = -3.0 kcal/mol